Enthalpies of homolysis, calculated (isolated molecules, 298.15 K, ±0.6 kcal/mol)

CCc1cccc(OCC(C)C)c1

| bond | radicals formed | enthalpy of homolysis (kcal/mol) |
| --- | --- | --- |
| C-H | CCc1[c]ccc(OCC(C)C)c1 + hydrogen atom ([H]) | 113.5 |
| C-H | CCc1cc[c]c(OCC(C)C)c1 + hydrogen atom ([H]) | 112.8 |
| C-H | CCc1[c]c(OCC(C)C)ccc1 + hydrogen atom ([H]) | 112.5 |
| C-H | CCc1c[c]cc(OCC(C)C)c1 + hydrogen atom ([H]) | 112.2 |
| C-C | ethyl radical ([CH2]C) + CC(C)COc1c[c]ccc1 | 101.9 |
| C-H | [CH2]C(C)COc1cccc(CC)c1 + hydrogen atom ([H]) | 101.8 |
| C-O | CCc1c[c]ccc1 + CC(C)C[O] | 101.8 |
| C-H | [CH2]Cc1cccc(OCC(C)C)c1 + hydrogen atom ([H]) | 101.6 |
| C-H | CCc1cccc(OC[C](C)C)c1 + hydrogen atom ([H]) | 97.9 |
| C-H | CCc1cccc(O[CH]C(C)C)c1 + hydrogen atom ([H]) | 96.5 |
| C-C | C[CH]COc1cccc(CC)c1 + methyl radical ([CH3]) | 89.9 |
| C-H | C[CH]c1cccc(OCC(C)C)c1 + hydrogen atom ([H]) | 88.0 |
| C-C | [CH2]Oc1cccc(CC)c1 + isopropyl radical (C[CH]C) | 87.0 |
| C-C | methyl radical ([CH3]) + [CH2]c1cccc(OCC(C)C)c1 | 77.4 |
| C-O | CCc1cccc([O])c1 + [CH2]C(C)C | 67.6 |

CCc1cccc(OCC(N)=O)c1

| bond | radicals formed | enthalpy of homolysis (kcal/mol) |
| --- | --- | --- |
| N-H | CCc1cccc(OCC([NH])=O)c1 + hydrogen atom ([H]) | 116.3 |
| C-H | CCc1[c]ccc(OCC(N)=O)c1 + hydrogen atom ([H]) | 113.6 |
| C-H | CCc1cc[c]c(OCC(N)=O)c1 + hydrogen atom ([H]) | 113.3 |
| C-H | CCc1[c]c(OCC(N)=O)ccc1 + hydrogen atom ([H]) | 112.7 |
| C-H | CCc1c[c]cc(OCC(N)=O)c1 + hydrogen atom ([H]) | 112.6 |
| C-C | ethyl radical ([CH2]C) + NC(=O)COc1c[c]ccc1 | 102.5 |
| C-N | CCc1cccc(OC[C]=O)c1 + amino radical ([NH2]) | 102.0 |
| C-H | [CH2]Cc1cccc(OCC(N)=O)c1 + hydrogen atom ([H]) | 101.9 |
| C-O | CCc1c[c]ccc1 + NC(=O)C[O] | 101.1 |
| C-H | CCc1cccc(O[CH]C(N)=O)c1 + hydrogen atom ([H]) | 90.6 |
| C-H | C[CH]c1cccc(OCC(N)=O)c1 + hydrogen atom ([H]) | 87.3 |
| C-C | [CH2]Oc1cccc(CC)c1 + N[C]=O | 85.5 |
| C-C | methyl radical ([CH3]) + [CH2]c1cccc(OCC(N)=O)c1 | 77.6 |
| C-O | CCc1cccc([O])c1 + [CH2]C(N)=O | 63.5 |